**Reaction thermochemistry, computed (isolated molecules, 298.15 K, ±0.03 eV)**

reaction: reaction enthalpy (eV) | Gibbs energy of reaction (eV)
CCCNS(=O)(=O)CC(=O)OC + ClCl -> CCCNS(=O)(=O)C(Cl)C(=O)OC + Cl: -0.930 | -0.900
CCCNS(=O)(=O)CC(=O)OC + ClCl -> CCCNS(=O)(=O)CC(=O)OCCl + Cl: -1.148 | -1.117
CCCNS(=O)(=O)CC(=O)OC + C -> CCCNS(C)(=O)=O + COC(C)=O: 0.030 | -0.119
CCCNS(=O)(=O)CC(=O)OC + O -> CCCNS(=O)(=O)CC(=O)O + CO: 0.257 | 0.187
CCCNS(=O)(=O)CC(C)(C)C + ClCl -> CC(Cl)CNS(=O)(=O)CC(C)(C)C + Cl: -1.414 | -1.363
CCCNS(=O)(=O)CC(C)(C)C + ClCl -> CCC(Cl)NS(=O)(=O)CC(C)(C)C + Cl: -1.458 | -1.401
CCCNS(=O)(=O)CC(C)(C)C + C -> CC + CCCNS(=O)(=O)CC(C)C: 0.180 | 0.114
CCCNS(=O)(=O)CC(C)=O + O -> CCCNS(=O)(=O)CC(C)(O)O: -0.326 | 0.218
CCCNS(=O)(=O)CC(C)=O + ClCl -> CC(=O)CS(=O)(=O)NCC(C)Cl + Cl: -1.355 | -1.311
CCCNS(=O)(=O)CC(C)=O + CN -> CCCNS(=O)(=O)CC(C)=NC + O: -0.075 | -0.037
CCCNS(=O)(=O)CC(C)=O + C -> CC(C)=O + CCCNS(C)(=O)=O: 0.096 | -0.034
CCCNS(=O)(=O)CC(C)C + C -> CC + CCCNS(=O)(=O)CCC: 0.153 | 0.085
CCCNS(=O)(=O)CC(C)C + ClCl -> CCCNS(=O)(=O)C(Cl)C(C)C + Cl: -1.157 | -1.130
CCCNS(=O)(=O)CC(C)C + ClCl -> CCCNS(=O)(=O)CC(C)CCl + Cl: -1.279 | -1.227
CCCNS(=O)(=O)CC(F)(F)F + C -> CC + CCNS(=O)(=O)CC(F)(F)F: 0.122 | 0.073
CCCNS(=O)(=O)CC(F)(F)F + ClCl -> CCC(Cl)NS(=O)(=O)CC(F)(F)F + Cl: -1.432 | -1.388
CCCNS(=O)(=O)CC(F)(F)F + C -> CC(F)(F)F + CCCNS(C)(=O)=O: -0.222 | -0.316
CCCNS(=O)(=O)CC(F)(F)F + ClCl -> O=S(=O)(CC(F)(F)F)NCCCCl + Cl: -1.204 | -1.174
CCCNS(=O)(=O)CC(N)=O + O -> CCCNS(=O)(=O)CC(=O)O + N: 0.147 | 0.150
CCCNS(=O)(=O)CC(N)=O + C -> CCC + CNS(=O)(=O)CC(N)=O: 0.207 | 0.133
CCCNS(=O)(=O)CC(N)=O + ClCl -> NC(=O)CS(=O)(=O)NCCCCl + Cl: -1.207 | -1.166
CCCNS(=O)(=O)CC(N)=O + C -> CCCNS(=O)(=O)CC + NC=O: 0.326 | 0.211